Conformers (calculated, isolated molecules, atoms numbered as in the SMILES, hydrogens last, from a machine-learned potential, ±0.1 kcal/mol)

C=C[C@@H](OC/C=C/C(F)F)c1ccc(C#N)cc1:

{"conformer": "1", "shape": "C1-C2-C3-O4 -3°; C2-C3-O4-C5 -176°; C3-O4-C5-C6 63°; O4-C5-C6-C7 -124°; C6-C7-C8-F9 123°", "energy_above_the_lowest_kcal_per_mol": 0.00}
{"conformer": "2", "shape": "C1-C2-C3-O4 1°; C2-C3-O4-C5 -168°; C3-O4-C5-C6 -173°; O4-C5-C6-C7 3°; C6-C7-C8-F9 122°", "energy_above_the_lowest_kcal_per_mol": 0.22}
{"conformer": "3", "shape": "C1-C2-C3-O4 122°; C2-C3-O4-C5 -73°; C3-O4-C5-C6 178°; O4-C5-C6-C7 -5°; C6-C7-C8-F9 121°", "energy_above_the_lowest_kcal_per_mol": 0.25}
{"conformer": "4", "shape": "C1-C2-C3-O4 2°; C2-C3-O4-C5 -162°; C3-O4-C5-C6 81°; O4-C5-C6-C7 6°; C6-C7-C8-F9 4°", "energy_above_the_lowest_kcal_per_mol": 0.48}
{"conformer": "5", "shape": "C1-C2-C3-O4 125°; C2-C3-O4-C5 -168°; C3-O4-C5-C6 180°; O4-C5-C6-C7 129°; C6-C7-C8-F9 123°", "energy_above_the_lowest_kcal_per_mol": 1.10}

C=C[C@@H](OC/C=C\C(F)F)c1ccc(C)cc1:

{"conformer": "1", "shape": "C1-C2-C3-O4 120°; C2-C3-O4-C5 -174°; C3-O4-C5-C6 78°; O4-C5-C6-C7 15°; C6-C7-C8-F9 131°", "energy_above_the_lowest_kcal_per_mol": 0.00}
{"conformer": "2", "shape": "C1-C2-C3-O4 122°; C2-C3-O4-C5 -66°; C3-O4-C5-C6 180°; O4-C5-C6-C7 4°; C6-C7-C8-F9 -95°", "energy_above_the_lowest_kcal_per_mol": 0.36}
{"conformer": "3", "shape": "C1-C2-C3-O4 -132°; C2-C3-O4-C5 -168°; C3-O4-C5-C6 -173°; O4-C5-C6-C7 116°; C6-C7-C8-F9 110°", "energy_above_the_lowest_kcal_per_mol": 0.41}
{"conformer": "4", "shape": "C1-C2-C3-O4 -2°; C2-C3-O4-C5 -171°; C3-O4-C5-C6 178°; O4-C5-C6-C7 134°; C6-C7-C8-F9 -142°", "energy_above_the_lowest_kcal_per_mol": 0.46}
{"conformer": "5", "shape": "C1-C2-C3-O4 120°; C2-C3-O4-C5 -173°; C3-O4-C5-C6 180°; O4-C5-C6-C7 -4°; C6-C7-C8-F9 119°", "energy_above_the_lowest_kcal_per_mol": 0.51}